# Calculated conformers (gas phase, atoms numbered as in the SMILES, hydrogens last, ±0.1 kcal/mol)

## C1C[C@@H]2CO[C@@H]3NCO[C@]23C1

conformer: shape; ΔE (kcal/mol)
1: differs in other angles; 0.00
2: differs in other angles; 0.56

## C1C[C@@H]2CO[C@H]3NCO[C@@]23C1

1: differs in other angles; 0.00
2: differs in other angles; 0.80
3: differs in other angles; 1.21
4: differs in other angles; 2.04

## N#CCC[C@@H](F)C#N

conformer: shape | ΔE (kcal/mol)
1: C2-C3-C4-C5 62°; C3-C4-C5-F6 60° | 0.00
2: C2-C3-C4-C5 -61°; C3-C4-C5-F6 178° | 0.41
3: C2-C3-C4-C5 179°; C3-C4-C5-F6 59° | 1.08
4: C2-C3-C4-C5 -177°; C3-C4-C5-F6 179° | 1.42
5: C2-C3-C4-C5 75°; C3-C4-C5-F6 -61° | 2.14

## CCN1CC[C@@H](Cc2ccccc2)CC1=O

1: C1-C2-N3-C4 80°; C5-C6-C7-C8 -64°; C6-C7-C8-C9 103° | 0.00
2: C1-C2-N3-C4 -92°; C5-C6-C7-C8 -65°; C6-C7-C8-C9 103° | 0.02
3: C1-C2-N3-C4 -84°; C5-C6-C7-C8 -58°; C6-C7-C8-C9 112° | 0.46
4: C1-C2-N3-C4 -83°; C5-C6-C7-C8 -56°; C6-C7-C8-C9 -63° | 0.48
5: C1-C2-N3-C4 93°; C5-C6-C7-C8 -60°; C6-C7-C8-C9 113° | 0.68